Bond dissociation enthalpies (computed, isolated molecules, 298.15 K, some bonds left out, ±0.02 eV)

O=[N+]([O-])C1NCCO1:

| bond | radicals formed | bond dissociation enthalpy (eV) |
| --- | --- | --- |
| C-N | O=[N+][O-] + [CH]1NCCO1 | 2.549 |
| C-H | O=[N+]([O-])[C]1NCCO1 + hydrogen atom ([H]) | 3.760 |
| C-H | O=[N+]([O-])C1N[CH]CO1 + hydrogen atom ([H]) | 4.098 |
| N-H | O=[N+]([O-])C1[N]CCO1 + hydrogen atom ([H]) | 4.184 |
| C-H | O=[N+]([O-])C1NC[CH]O1 + hydrogen atom ([H]) | 4.200 |

O=[N+]([O-])C1SC1C=NO:

| bond | radicals formed | bond dissociation enthalpy (eV) |
| --- | --- | --- |
| C-N | O=[N+][O-] + ON=CC1[CH]S1 | 2.502 |
| N-O | [N]=CC1SC1[N+](=O)[O-] + hydroxyl radical ([OH]) | 2.763 |
| O-H | [O]N=CC1SC1[N+](=O)[O-] + hydrogen atom ([H]) | 3.722 |
| C-H | O=[N+]([O-])C1S[C]1C=NO + hydrogen atom ([H]) | 3.949 |
| C-C | O=[N+]([O-])C1[CH]S1 + [CH]=NO | 4.231 |
| C-H | O=[N+]([O-])[C]1SC1C=NO + hydrogen atom ([H]) | 4.375 |
| C-H | O=[N+]([O-])C1SC1[C]=NO + hydrogen atom ([H]) | 4.622 |

O=[N+]([O-])C1SCC1O:

| bond | radicals formed | bond dissociation enthalpy (eV) |
| --- | --- | --- |
| C-N | O=[N+][O-] + OC1[CH]SC1 | 2.372 |
| C-H | O=[N+]([O-])[C]1SCC1O + hydrogen atom ([H]) | 3.857 |
| C-H | O=[N+]([O-])C1SC[C]1O + hydrogen atom ([H]) | 4.143 |
| C-H | O=[N+]([O-])C1S[CH]C1O + hydrogen atom ([H]) | 4.190 |
| C-O | O=[N+]([O-])C1[CH]CS1 + hydroxyl radical ([OH]) | 4.291 |
| O-H | [O]C1CSC1[N+](=O)[O-] + hydrogen atom ([H]) | 4.689 |

O=[N+]([O-])COc1c(C(F)(F)F)nsc1Br:

| bond | radicals formed | bond dissociation enthalpy (eV) |
| --- | --- | --- |
| C-O | [CH2][N+](=O)[O-] + [O]c1c(C(F)(F)F)nsc1Br | 2.653 |
| C-Br | O=[N+]([O-])COc1[c]snc1C(F)(F)F + bromine atom ([Br]) | 3.530 |
| C-H | O=[N+]([O-])[CH]Oc1c(C(F)(F)F)nsc1Br + hydrogen atom ([H]) | 4.133 |
| C-O | [O]C[N+](=O)[O-] + FC(F)(F)c1[c]c(Br)sn1 | 4.332 |
| C-C | O=[N+]([O-])COc1[c]nsc1Br + F[C](F)F | 4.463 |
| C-F | O=[N+]([O-])COc1c([C](F)F)nsc1Br + fluorine atom ([F]) | 5.187 |

O=[N+]([O-])Cc1ccnc2nccc(Oc3ncsn3)c12:

| bond | radicals formed | bond dissociation enthalpy (eV) |
| --- | --- | --- |
| C-O | O=[N+]([O-])Cc1ccnc2ncc[c]c12 + [O]c1ncsn1 | 3.630 |
| C-O | [O]c1ccnc2nccc(C[N+](=O)[O-])c12 + [c]1ncsn1 | 3.654 |
| C-H | O=[N+]([O-])[CH]c1ccnc2nccc(Oc3ncsn3)c12 + hydrogen atom ([H]) | 3.997 |
| C-C | [CH2][N+](=O)[O-] + [c]1ccnc2nccc(Oc3ncsn3)c12 | 4.396 |
| C-H | O=[N+]([O-])Cc1c[c]nc2nccc(Oc3ncsn3)c12 + hydrogen atom ([H]) | 4.604 |
| C-H | O=[N+]([O-])Cc1ccnc2n[c]cc(Oc3ncsn3)c12 + hydrogen atom ([H]) | 4.614 |
| C-H | O=[N+]([O-])Cc1[c]cnc2nccc(Oc3ncsn3)c12 + hydrogen atom ([H]) | 4.929 |
| C-H | O=[N+]([O-])Cc1ccnc2nccc(Oc3n[c]sn3)c12 + hydrogen atom ([H]) | 4.934 |
| C-H | O=[N+]([O-])Cc1ccnc2nc[c]c(Oc3ncsn3)c12 + hydrogen atom ([H]) | 4.962 |

O=[N+]([O-])Cn1cccn1:

| bond | radicals formed | bond dissociation enthalpy (eV) |
| --- | --- | --- |
| C-N | O=[N+][O-] + [CH2]n1cccn1 | 2.257 |
| C-H | O=[N+]([O-])[CH]n1cccn1 + hydrogen atom ([H]) | 3.966 |
| C-N | [CH2][N+](=O)[O-] + C1=C[N]N=C1 | 4.042 |
| C-H | O=[N+]([O-])Cn1cc[c]n1 + hydrogen atom ([H]) | 5.106 |
| C-H | O=[N+]([O-])Cn1[c]ccn1 + hydrogen atom ([H]) | 5.211 |
| C-H | O=[N+]([O-])Cn1c[c]cn1 + hydrogen atom ([H]) | 5.246 |

O=[N+]([O-])c1[nH]ccc1F:

| bond | radicals formed | bond dissociation enthalpy (eV) |
| --- | --- | --- |
| C-N | O=[N+][O-] + Fc1[c][nH]cc1 | 3.477 |
| N-H | O=[N+]([O-])C1=C(F)C=C[N]1 + hydrogen atom ([H]) | 4.285 |
| C-H | O=[N+]([O-])c1[nH][c]cc1F + hydrogen atom ([H]) | 5.225 |
| C-H | O=[N+]([O-])c1[nH]c[c]c1F + hydrogen atom ([H]) | 5.282 |
| C-F | O=[N+]([O-])c1[c]cc[nH]1 + fluorine atom ([F]) | 5.496 |